# Computed electron affinities of radicals (gas phase, 298.15 K, from a machine-learned potential, ±0.5 kcal/mol)

{"radical": "[CH2]C(=O)OC(C)c1ccncc1", "anion": "[CH2-]C(=O)OC(C)c1ccncc1", "electron_affinity_kcal_per_mol": 48.2}
{"radical": "[CH2]C(=O)OC(CC#N)C1CC1", "anion": "[CH2-]C(=O)OC(CC#N)C1CC1", "electron_affinity_kcal_per_mol": 51.8}
{"radical": "[CH2]C(=O)OC(CBr)CCO", "anion": "[CH2-]C(=O)OC(CBr)CCO", "electron_affinity_kcal_per_mol": 55.6}
{"radical": "CC(=O)OC(CBr)CC[O]", "anion": "CC(=O)OC(CBr)CC[O-]", "electron_affinity_kcal_per_mol": 56.7}
{"radical": "CC(=O)O[C](CC#N)C(=O)O", "anion": "CC(=O)O[C-](CC#N)C(=O)O", "electron_affinity_kcal_per_mol": 58.9}
{"radical": "CC(=O)OC([CH]C#N)CS(C)(=O)=O", "anion": "CC(=O)OC([CH-]C#N)CS(C)(=O)=O", "electron_affinity_kcal_per_mol": 59.4}
{"radical": "CC(=O)O[C](CC#N)S(C)(=O)=O", "anion": "CC(=O)O[C-](CC#N)S(C)(=O)=O", "electron_affinity_kcal_per_mol": 60.8}
{"radical": "[CH2]C(=O)OC(CC#N)CS(C)(=O)=O", "anion": "[CH2-]C(=O)OC(CC#N)CS(C)(=O)=O", "electron_affinity_kcal_per_mol": 61.7}
{"radical": "CC(=O)OC([CH]C#N)S(C)(=O)=O", "anion": "CC(=O)OC([CH-]C#N)S(C)(=O)=O", "electron_affinity_kcal_per_mol": 62.1}
{"radical": "[CH2]S(=O)(=O)CC(CC#N)OC(C)=O", "anion": "[CH2-]S(=O)(=O)CC(CC#N)OC(C)=O", "electron_affinity_kcal_per_mol": 62.9}
{"radical": "[CH2]C(=O)OC(CC#N)S(C)(=O)=O", "anion": "[CH2-]C(=O)OC(CC#N)S(C)(=O)=O", "electron_affinity_kcal_per_mol": 66.6}
{"radical": "CC(=O)OC([CH]S(C)(=O)=O)CC#N", "anion": "CC(=O)OC([CH-]S(C)(=O)=O)CC#N", "electron_affinity_kcal_per_mol": 67.9}
{"radical": "[CH2]S(=O)(=O)C(CC#N)OC(C)=O", "anion": "[CH2-]S(=O)(=O)C(CC#N)OC(C)=O", "electron_affinity_kcal_per_mol": 68.2}
{"radical": "[CH2]C(=O)OC(CC#N)C(=O)O", "anion": "[CH2-]C(=O)OC(CC#N)C(=O)O", "electron_affinity_kcal_per_mol": 71.8}
{"radical": "CC(=O)OC(CC#N)C([O])=O", "anion": "CC(=O)OC(CC#N)C(=O)[O-]", "electron_affinity_kcal_per_mol": 100.0}